## Conformers of CO[C@@H]1C[C@@H]2[C@@H](C(C)C)[C@@H](C)[C@H]2[C@@H]1[Si](C)(C)C (computed, isolated molecules, atoms numbered as in the SMILES, hydrogens last, ±0.1 kcal/mol)

conformer,shape,energy above the lowest (kcal/mol)
1,C1-O2-C3-C4 -71°; C5-C6-C7-C8 -63°; C12-C13-Si14-C15 -45°,0.00
2,C1-O2-C3-C4 -71°; C5-C6-C7-C8 -89°; C12-C13-Si14-C15 72°,3.05